## Computed tautomers (isolated molecules, 298.15 K, ±0.4 kcal/mol)

tautomer A: tautomer B; ΔH (A to B) (kcal/mol); ΔG (A to B) (kcal/mol)
C=CCSC=CC(N)=O: C=CCSC=CC(=N)O; 11.2; 11.8
CC(=O)OCSCBr: C=C(O)OCSCBr; 26.6; 26.9
CS(=O)(=O)CC=S: CS(=O)(=O)C=CS; -0.9; -0.8
CC#Cc1nnc[nH]1: CC#Cc1ncn[nH]1; -5.7; -5.7
CC#Cc1nnc[nH]1: CC#Cc1nc[nH]n1; -4.5; -4.4
O=[N+]([O-])CNCO: [O-][N+](O)=CNCO; 10.4; 10.4
Oc1cc(Br)on1: O=c1cc(Br)o[nH]1; 4.4; 4.4
OC=Cc1ccccc1: O=CCc1ccccc1; -5.4; -6.1
COC(=O)CC=C=O: COC(O)=CC#CO; 49.7; 49.3
COC(=O)CC=C=O: COC(=O)CC#CO; 30.7; 29.6
COC(=O)CC=C=O: COC(O)=CC=C=O; 21.8; 21.8